**Conformers, computed (gas phase, atoms numbered as in the SMILES, hydrogens last, ±0.4 kJ/mol)**

C[C@@H](CN)CBr:

| conformer | shape | energy above the lowest (kJ/mol) |
| --- | --- | --- |
| 1 | C1-C2-C3-N4 177°; C2-C3-N4-H13 161°; C1-C2-C5-Br6 -67° | 0.00 |
| 2 | C1-C2-C3-N4 60°; C2-C3-N4-H13 -82°; C1-C2-C5-Br6 170° | 1.92 |
| 3 | C1-C2-C3-N4 -173°; C2-C3-N4-H13 -173°; C1-C2-C5-Br6 68° | 2.14 |
| 4 | C1-C2-C3-N4 62°; C2-C3-N4-H13 168°; C1-C2-C5-Br6 66° | 4.42 |
| 5 | C1-C2-C3-N4 -63°; C2-C3-N4-H13 74°; C1-C2-C5-Br6 -63° | 5.85 |

N#CCC[C@@H](Br)C1CCC1:

| conformer | shape | energy above the lowest (kJ/mol) |
| --- | --- | --- |
| 1 | C2-C3-C4-C5 62°; C3-C4-C5-Br6 65°; C4-C5-C7-C8 174° | 0.00 |
| 2 | C2-C3-C4-C5 -79°; C3-C4-C5-Br6 -65°; C4-C5-C7-C8 169° | 4.00 |
| 3 | C2-C3-C4-C5 60°; C3-C4-C5-Br6 63°; C4-C5-C7-C8 -63° | 4.28 |
| 4 | C2-C3-C4-C5 62°; C3-C4-C5-Br6 67°; C4-C5-C7-C8 173° | 4.56 |
| 5 | C2-C3-C4-C5 179°; C3-C4-C5-Br6 -66°; C4-C5-C7-C8 167° | 5.66 |

CN(C)/C(CCC#N)=N\O:

| conformer | shape | energy above the lowest (kJ/mol) |
| --- | --- | --- |
| 1 | C1-N2-C4-C5 -128°; N2-C4-C5-C6 89°; C4-C5-C6-C7 -61°; C4-N9-O10-H21 175° | 0.00 |
| 2 | C1-N2-C4-C5 -141°; N2-C4-C5-C6 174°; C4-C5-C6-C7 179°; C4-N9-O10-H21 176° | 0.38 |
| 3 | C1-N2-C4-C5 -51°; N2-C4-C5-C6 -63°; C4-C5-C6-C7 71°; C4-N9-O10-H21 -177° | 0.53 |
| 4 | C1-N2-C4-C5 35°; N2-C4-C5-C6 175°; C4-C5-C6-C7 179°; C4-N9-O10-H21 11° | 2.48 |
| 5 | C1-N2-C4-C5 156°; N2-C4-C5-C6 125°; C4-C5-C6-C7 -65°; C4-N9-O10-H21 -177° | 3.93 |

Nc1cccnc1S:

| conformer | shape | energy above the lowest (kJ/mol) |
| --- | --- | --- |
| 1 | H9-N1-C2-C3 -20°; N6-C7-S8-H14 10° | 0.00 |
| 2 | H9-N1-C2-C3 -18°; N6-C7-S8-H14 -146° | 3.86 |